Enthalpies of homolysis (computed, gas phase, 298.15 K, ±2 kJ/mol):

N#CC1CCC(C=O)CC1:

bond: radicals formed; enthalpy of homolysis (kJ/mol)
C-C: N#CC1CC[CH]CC1 + [CH]=O; 345
C-H: N#CC1CC[C](C=O)CC1 + [H]; 365
C-H: N#CC1CCC([C]=O)CC1 + [H]; 375
C-H: N#C[C]1CCC(C=O)CC1 + [H]; 381
C-H: N#CC1C[CH]C(C=O)CC1 + [H]; 417
C-H: N#CC1[CH]CC(C=O)CC1 + [H]; 421
C-C: [C]#N + O=CC1CC[CH]CC1; 503

N#CC1CCC(Cl)CC1:

C-Cl: N#CC1CC[CH]CC1 + [Cl]; 360
C-H: N#C[C]1CCC(Cl)CC1 + [H]; 381
C-H: N#CC1CC[C](Cl)CC1 + [H]; 407
C-H: N#CC1C[CH]C(Cl)CC1 + [H]; 414
C-H: N#CC1[CH]CC(Cl)CC1 + [H]; 423
C-C: [C]#N + ClC1CC[CH]CC1; 504